Computed deprotonation enthalpies (isolated molecules, 298.15 K, ±2 kJ/mol):

COC(=O)CN(C)C(=O)CBr:

ion formed,atom,deprotonation enthalpy (kJ/mol)
COC(=O)[CH-]N(C)C(=O)CBr,C,1473.7
COC(=O)CN(C)C(=O)[CH-]Br,C,1518.0

O=P(O)(O)Oc1cccc(C2CC2)c1:

ion formed,atom,deprotonation enthalpy (kJ/mol)
O=P([O-])(O)Oc1cccc(C2CC2)c1,O,1354.2

CC1CNC(C(C)C)N(C(C)(C)C)C1:

ion formed,atom,deprotonation enthalpy (kJ/mol)
CC1C[N-]C(C(C)C)N(C(C)(C)C)C1,N,1610.0

CCOC1CC(C(=O)N(C(=O)O)c2cc[nH]n2)(C(F)(F)F)OC1N:

ion formed,atom,deprotonation enthalpy (kJ/mol)
CCOC1CC(C(=O)N(C(=O)[O-])c2cc[nH]n2)(C(F)(F)F)OC1N,O,1363.1

CCCNC(=O)OCOC:

ion formed,atom,deprotonation enthalpy (kJ/mol)
CCC[N-]C(=O)OCOC,N,1491.3

CC(=O)OCC=CC(=O)CC(C)C:

ion formed,atom,deprotonation enthalpy (kJ/mol)
CC(=O)OCC=CC(=O)[CH-]C(C)C,C,1489.3
[CH2-]C(=O)OCC=CC(=O)CC(C)C,C,1522.1

NC(F)CB(O)O:

ion formed,atom,deprotonation enthalpy (kJ/mol)
NC(F)CB([O-])O,O,1475.1

CC(=O)NC=CCc1ccncc1:

ion formed,atom,deprotonation enthalpy (kJ/mol)
CC(=O)[N-]C=CCc1ccncc1,N,1438.6
[CH2-]C(=O)NC=CCc1ccncc1,C,1524.8

O=C(O)c1c[nH]c(Cc2ccccc2)n1:

ion formed,atom,deprotonation enthalpy (kJ/mol)
O=C(O)c1c[n-]c(Cc2ccccc2)n1,N,1383.1
O=C([O-])c1c[nH]c(Cc2ccccc2)n1,O,1460.8

COC(=O)c1c[nH]c2cc(C3CC3)ccc12:

ion formed,atom,deprotonation enthalpy (kJ/mol)
COC(=O)c1c[n-]c2cc(C3CC3)ccc12,N,1414.0

CS(=O)(=O)c1cc(S(C)(=O)=O)[nH]n1:

ion formed,atom,deprotonation enthalpy (kJ/mol)
CS(=O)(=O)c1cc(S(C)(=O)=O)[n-]n1,N,1329.6
[CH2-]S(=O)(=O)c1cc(S(C)(=O)=O)n[nH]1,C,1449.4
[CH2-]S(=O)(=O)c1cc(S(C)(=O)=O)[nH]n1,C,1496.4

O=C(NCCO)NOC(F)(F)F:

ion formed,atom,deprotonation enthalpy (kJ/mol)
O=C([N-]OC(F)(F)F)NCCO,N,1385.6
O=C([N-]CCO)NOC(F)(F)F,N,1423.9